## Isomers, calculated (isolated molecules, 298.15 K)

### C7H10BFO2 (±0.2 kcal/mol)

isomer: ΔH relative to the lowest isomer listed (kcal/mol)
OB(O)/C=C/C=C\C=C/CF: 3.4
OB(O)/C=C/C=C/C=C\CF: 1.7
OB(O)/C=C/C=C\C=C\CF: 1.5
OB(O)/C=C/C=C/C=C/CF: 0.0

### C14H15Cl (±0.2 kcal/mol)

C=CC/C=C\[C@@H]1C[C@@H]1c1ccc(Cl)cc1: 0.9
C=CC/C=C\[C@@H]1C[C@H]1c1ccc(Cl)cc1: 0.3
C=CC/C=C/[C@@H]1C[C@H]1c1ccc(Cl)cc1: 0.0
C=CC/C=C/[C@@H]1C[C@@H]1c1ccc(Cl)cc1: 0.0

### C8H10O (±0.19 kcal/mol)

C#CCCC(=O)/C=C\C: 2.2
C#CCCC(=O)/C=C/C: 0.0

### C10H11NO (±0.5 kcal/mol)

COCC=C=Cc1ccncc1: 7.2
COc1ccc(C=C=CN)cc1: 0.0

### C9H15NO (±0.2 kcal/mol)

C=C[C@@H]1CC[C@@H](NC(C)=O)C1: 0.1
C=C[C@@H]1CC[C@H](NC(C)=O)C1: 0.0

### C18H12ClNO3 (±0.3 kcal/mol)

O=C(Oc1ccccc1)c1cc(Cl)cc2ccc(/C=N\O)cc12: 2.8
O=C(Oc1ccccc1)c1cc(Cl)cc2ccc(/C=N/O)cc12: 0.0

### C8H10O (±0.19 kcal/mol)

C=C(C=O)/C=C\C1CC1: 2.1
C=C(C=O)/C=C/C1CC1: 0.0

### C13H23N3O4S2 (±0.3 kcal/mol)

O=S(=O)(N[C@@H]1C[C@H]2OCN[C@@H]12)[C@@H]1CC[C@@H]2CNCS[C@H]2OC1: 3.3
O=S(=O)(N[C@@H]1C[C@@H]2OCN[C@@H]21)[C@H]1CC[C@@H]2CNCS[C@H]2OC1: 2.6
O=S(=O)(N[C@@H]1C[C@@H]2OCN[C@@H]21)[C@H]1CC[C@@H]2CNCS[C@@H]2OC1: 2.0
O=S(=O)(N[C@@H]1C[C@@H]2OCN[C@@H]21)[C@@H]1CC[C@H]2CNCS[C@H]2OC1: 0.0